Computed bonds broken and formed (isolated molecules, 298.15 K, bond dissociation enthalpies in kJ/mol, ±2 kJ/mol)

FC(F)C1CCN1 + N (ammonia) -> NC(F)F + C1CNC1: ΔH 22 kJ/mol
  broken: C-C in FC(F)C1CCN1 389, N-H in N (ammonia) 449
  formed: C-N in NC(F)F 419, C-H in C1CNC1 397

C=CC=CC(F)(F)F + O (water) -> OC(F)(F)F + C=CC=C (1,3-butadiene): ΔH 10 kJ/mol
  broken: C-C in C=CC=CC(F)(F)F 462, O-H in O (water) 496
  formed: C-O in OC(F)(F)F 480, C-H in C=CC=C (1,3-butadiene) 468